Geometry, computed (gas phase, Å, at the energy minimum)

25
C8H16Si
H 2.461 2.056 1.268
H -3.308 0.434 -0.986
H 1.934 -0.094 -1.518
C 1.028 -0.711 2.342
H -0.620 -2.039 -0.141
C -0.880 0.159 0.135
H -1.359 -1.387 -2.571
C 2.000 -0.602 -0.555
C -1.389 -1.273 -0.246
H -1.518 0.692 0.848
H 1.317 2.554 0.023
H 0.388 -0.261 3.102
C -1.580 -0.810 -1.686
H 0.728 -1.754 2.229
H 1.736 -1.649 -0.713
H -2.786 0.696 -2.717
H -2.293 -1.617 0.258
H -0.459 1.251 -1.891
Si 0.897 0.208 0.719
C -1.099 0.593 -1.321
H 3.042 -0.570 -0.231
H 0.808 2.481 1.708
C 1.419 1.988 0.951
H 2.052 -0.700 2.719
C -2.521 0.354 -1.727
SMILES: C[Si](C)(C)[C@@H]1C[C@H]2C[C@H]21